Bond dissociation enthalpies (computed, isolated molecules, 298.15 K, from a machine-learned potential, ±0.02 eV)

CC#CCC(=O)CCO:

{"bond": "C-C", "radicals_formed": "[CH3] + [C]#CCC(=O)CCO", "bond_dissociation_enthalpy_ev": 5.478}
{"bond": "C-C", "radicals_formed": "[C]#CC + [CH2]C(=O)CCO", "bond_dissociation_enthalpy_ev": 5.102}
{"bond": "O-H", "radicals_formed": "CC#CCC(=O)CC[O] + [H]", "bond_dissociation_enthalpy_ev": 4.664}
{"bond": "C-O", "radicals_formed": "[CH2]CC(=O)CC#CC + [OH]", "bond_dissociation_enthalpy_ev": 4.169}
{"bond": "C-H", "radicals_formed": "CC#CCC(=O)[CH]CO + [H]", "bond_dissociation_enthalpy_ev": 4.114}
{"bond": "C-H", "radicals_formed": "CC#CCC(=O)C[CH]O + [H]", "bond_dissociation_enthalpy_ev": 4.114}
{"bond": "C-H", "radicals_formed": "[CH2]C#CCC(=O)CCO + [H]", "bond_dissociation_enthalpy_ev": 3.954}
{"bond": "C-C", "radicals_formed": "CC#CC[C]=O + [CH2]CO", "bond_dissociation_enthalpy_ev": 3.786}
{"bond": "C-C", "radicals_formed": "[CH2]C(=O)CC#CC + [CH2]O", "bond_dissociation_enthalpy_ev": 3.595}
{"bond": "C-H", "radicals_formed": "CC#C[CH]C(=O)CCO + [H]", "bond_dissociation_enthalpy_ev": 3.574}
{"bond": "C-C", "radicals_formed": "[CH2]C#CC + O=[C]CCO", "bond_dissociation_enthalpy_ev": 3.151}

CC(=O)C(O)P(C)C:

{"bond": "O-H", "radicals_formed": "CC(=O)C([O])P(C)C + [H]", "bond_dissociation_enthalpy_ev": 4.359}
{"bond": "C-H", "radicals_formed": "[CH2]P(C)C(O)C(C)=O + [H]", "bond_dissociation_enthalpy_ev": 4.299}
{"bond": "C-H", "radicals_formed": "[CH2]C(=O)C(O)P(C)C + [H]", "bond_dissociation_enthalpy_ev": 4.169}
{"bond": "C-C", "radicals_formed": "[CH3] + CP(C)C(O)[C]=O", "bond_dissociation_enthalpy_ev": 3.836}
{"bond": "C-O", "radicals_formed": "CC(=O)[CH]P(C)C + [OH]", "bond_dissociation_enthalpy_ev": 3.694}
{"bond": "C-H", "radicals_formed": "CC(=O)[C](O)P(C)C + [H]", "bond_dissociation_enthalpy_ev": 3.482}
{"bond": "C-C", "radicals_formed": "C[C]=O + CP(C)[CH]O", "bond_dissociation_enthalpy_ev": 3.469}
{"bond": "C-P", "radicals_formed": "C[P]C(O)C(C)=O + [CH3]", "bond_dissociation_enthalpy_ev": 3.282}
{"bond": "C-P", "radicals_formed": "CC(=O)[CH]O + C[P]C", "bond_dissociation_enthalpy_ev": 2.392}

CSC1CCCNCC1:

{"bond": "C-H", "radicals_formed": "CSC1C[CH]CNCC1 + [H]", "bond_dissociation_enthalpy_ev": 4.156}
{"bond": "C-H", "radicals_formed": "CSC1[CH]CCNCC1 + [H]", "bond_dissociation_enthalpy_ev": 4.156}
{"bond": "C-H", "radicals_formed": "CSC1[CH]CNCCC1 + [H]", "bond_dissociation_enthalpy_ev": 4.135}
{"bond": "N-H", "radicals_formed": "CSC1CCC[N]CC1 + [H]", "bond_dissociation_enthalpy_ev": 4.055}
{"bond": "C-H", "radicals_formed": "[CH2]SC1CCCNCC1 + [H]", "bond_dissociation_enthalpy_ev": 4.033}
{"bond": "C-H", "radicals_formed": "CS[C]1CCCNCC1 + [H]", "bond_dissociation_enthalpy_ev": 3.887}
{"bond": "C-H", "radicals_formed": "CSC1CC[CH]NCC1 + [H]", "bond_dissociation_enthalpy_ev": 3.874}
{"bond": "C-H", "radicals_formed": "CSC1C[CH]NCCC1 + [H]", "bond_dissociation_enthalpy_ev": 3.860}
{"bond": "C-S", "radicals_formed": "[CH3] + [S]C1CCCNCC1", "bond_dissociation_enthalpy_ev": 3.069}
{"bond": "C-S", "radicals_formed": "C[S] + [CH]1CCCNCC1", "bond_dissociation_enthalpy_ev": 3.000}